# Computed bond dissociation enthalpies (isolated molecules, 298.15 K, from a machine-learned potential, ±0.5 kcal/mol)

## CC(C)(C)COC(=O)CF

| bond | radicals formed | bond dissociation enthalpy (kcal/mol) |
| --- | --- | --- |
| C-F | [CH2]C(=O)OCC(C)(C)C + [F] | 104.5 |
| C-H | [CH2]C(C)(C)COC(=O)CF + [H] | 102.7 |
| C-H | CC(C)(C)[CH]OC(=O)CF + [H] | 99.3 |
| C-O | CC(C)(C)C[O] + O=[C]CF | 99.2 |
| C-H | CC(C)(C)COC(=O)[CH]F + [H] | 94.2 |
| C-O | [CH2]C(C)(C)C + [O]C(=O)CF | 92.9 |
| C-C | CC(C)(C)CO[C]=O + [CH2]F | 90.7 |
| C-C | C[C](C)C + [CH2]OC(=O)CF | 88.2 |
| C-C | [CH3] + C[C](C)COC(=O)CF | 87.9 |

## CC(C)(C)COC(=O)CS

| bond | radicals formed | bond dissociation enthalpy (kcal/mol) |
| --- | --- | --- |
| C-H | [CH2]C(C)(C)COC(=O)CS + [H] | 102.9 |
| C-H | CC(C)(C)[CH]OC(=O)CS + [H] | 99.3 |
| C-O | CC(C)(C)C[O] + O=[C]CS | 98.9 |
| C-O | [CH2]C(C)(C)C + [O]C(=O)CS | 91.2 |
| C-C | C[C](C)C + [CH2]OC(=O)CS | 88.1 |
| C-C | [CH3] + C[C](C)COC(=O)CS | 87.8 |
| S-H | CC(C)(C)COC(=O)C[S] + [H] | 87.7 |
| C-C | CC(C)(C)CO[C]=O + [CH2]S | 85.3 |
| C-H | CC(C)(C)COC(=O)[CH]S + [H] | 84.3 |
| C-S | [CH2]C(=O)OCC(C)(C)C + [SH] | 69.4 |

## CC(C)(C)COC(=O)Cc1ccccc1

| bond | radicals formed | bond dissociation enthalpy (kcal/mol) |
| --- | --- | --- |
| C-H | CC(C)(C)COC(=O)Cc1[c]cccc1 + [H] | 113.1 |
| C-H | CC(C)(C)COC(=O)Cc1cc[c]cc1 + [H] | 112.9 |
| C-H | CC(C)(C)COC(=O)Cc1c[c]ccc1 + [H] | 112.7 |
| C-H | [CH2]C(C)(C)COC(=O)Cc1ccccc1 + [H] | 102.4 |
| C-O | CC(C)(C)C[O] + O=[C]Cc1ccccc1 | 100.4 |
| C-H | CC(C)(C)[CH]OC(=O)Cc1ccccc1 + [H] | 99.7 |
| C-C | [CH2]C(=O)OCC(C)(C)C + [c]1ccccc1 | 99.4 |
| C-O | [CH2]C(C)(C)C + [O]C(=O)Cc1ccccc1 | 91.7 |
| C-C | C[C](C)C + [CH2]OC(=O)Cc1ccccc1 | 88.8 |
| C-C | [CH3] + C[C](C)COC(=O)Cc1ccccc1 | 87.9 |
| C-H | CC(C)(C)COC(=O)[CH]c1ccccc1 + [H] | 85.2 |
| C-C | CC(C)(C)CO[C]=O + [CH2]c1ccccc1 | 81.3 |

## CC(C)CC(=O)OCBr

| bond | radicals formed | bond dissociation enthalpy (kcal/mol) |
| --- | --- | --- |
| C-H | [CH2]C(C)CC(=O)OCBr + [H] | 102.0 |
| C-H | CC(C)CC(=O)O[CH]Br + [H] | 99.5 |
| C-H | C[C](C)CC(=O)OCBr + [H] | 98.4 |
| C-O | CC(C)C[C]=O + [O]CBr | 96.8 |
| C-C | [CH2]C(C)C + O=[C]OCBr | 95.6 |
| C-H | CC(C)[CH]C(=O)OCBr + [H] | 94.1 |
| C-C | [CH3] + C[CH]CC(=O)OCBr | 88.9 |
| C-O | CC(C)CC([O])=O + [CH2]Br | 86.8 |
| C-C | C[CH]C + [CH2]C(=O)OCBr | 84.9 |
| C-Br | [CH2]OC(=O)CC(C)C + [Br] | 68.2 |

## CC(C)CC(=O)OCC(=O)O

| bond | radicals formed | bond dissociation enthalpy (kcal/mol) |
| --- | --- | --- |
| O-H | CC(C)CC(=O)OCC([O])=O + [H] | 111.4 |
| C-O | CC(C)CC(=O)OC[C]=O + [OH] | 109.4 |
| C-H | [CH2]C(C)CC(=O)OCC(=O)O + [H] | 101.9 |
| C-O | CC(C)C[C]=O + [O]CC(=O)O | 101.4 |
| C-H | C[C](C)CC(=O)OCC(=O)O + [H] | 97.2 |
| C-C | [CH2]C(C)C + O=[C]OCC(=O)O | 96.3 |
| C-H | CC(C)[CH]C(=O)OCC(=O)O + [H] | 94.7 |
| C-H | CC(C)CC(=O)O[CH]C(=O)O + [H] | 93.1 |
| C-C | [CH2]OC(=O)CC(C)C + O=[C]O | 90.0 |
| C-C | [CH3] + C[CH]CC(=O)OCC(=O)O | 89.5 |
| C-C | C[CH]C + [CH2]C(=O)OCC(=O)O | 85.2 |
| C-O | CC(C)CC([O])=O + [CH2]C(=O)O | 83.0 |

## CC(C)CC(=O)OCC(C)(C)C

| bond | radicals formed | bond dissociation enthalpy (kcal/mol) |
| --- | --- | --- |
| C-H | [CH2]C(C)(C)COC(=O)CC(C)C + [H] | 102.7 |
| C-H | [CH2]C(C)CC(=O)OCC(C)(C)C + [H] | 102.0 |
| C-O | CC(C)C[C]=O + CC(C)(C)C[O] | 99.5 |
| C-H | CC(C)CC(=O)O[CH]C(C)(C)C + [H] | 98.9 |
| C-H | C[C](C)CC(=O)OCC(C)(C)C + [H] | 97.0 |
| C-H | CC(C)[CH]C(=O)OCC(C)(C)C + [H] | 94.8 |
| C-C | [CH2]C(C)C + CC(C)(C)CO[C]=O | 93.8 |
| C-O | CC(C)CC([O])=O + [CH2]C(C)(C)C | 90.5 |
| C-C | [CH3] + C[CH]CC(=O)OCC(C)(C)C | 89.1 |
| C-C | C[C](C)COC(=O)CC(C)C + [CH3] | 87.7 |
| C-C | [CH2]OC(=O)CC(C)C + C[C](C)C | 87.5 |
| C-C | C[CH]C + [CH2]C(=O)OCC(C)(C)C | 84.8 |

## CC(C)CC(=O)OCC(N)=O

| bond | radicals formed | bond dissociation enthalpy (kcal/mol) |
| --- | --- | --- |
| N-H | CC(C)CC(=O)OCC([NH])=O + [H] | 113.0 |
| C-H | [CH2]C(C)CC(=O)OCC(N)=O + [H] | 102.1 |
| C-N | CC(C)CC(=O)OC[C]=O + [NH2] | 100.0 |
| C-O | CC(C)C[C]=O + NC(=O)C[O] | 98.2 |
| C-H | C[C](C)CC(=O)OCC(N)=O + [H] | 97.3 |
| C-C | [CH2]C(C)C + NC(=O)CO[C]=O | 94.9 |
| C-H | CC(C)[CH]C(=O)OCC(N)=O + [H] | 94.4 |
| C-H | CC(C)CC(=O)O[CH]C(N)=O + [H] | 92.7 |
| C-C | [CH3] + C[CH]CC(=O)OCC(N)=O | 88.9 |
| C-C | [CH2]OC(=O)CC(C)C + N[C]=O | 85.8 |
| C-C | C[CH]C + [CH2]C(=O)OCC(N)=O | 85.0 |
| C-O | CC(C)CC([O])=O + [CH2]C(N)=O | 84.8 |

## CC(C)CC(=O)OCC=O

| bond | radicals formed | bond dissociation enthalpy (kcal/mol) |
| --- | --- | --- |
| C-H | [CH2]C(C)CC(=O)OCC=O + [H] | 101.9 |
| C-O | CC(C)C[C]=O + [O]CC=O | 100.3 |
| C-H | C[C](C)CC(=O)OCC=O + [H] | 96.4 |
| C-C | [CH2]C(C)C + O=[C]OCC=O | 96.2 |
| C-H | CC(C)[CH]C(=O)OCC=O + [H] | 94.7 |
| C-H | CC(C)CC(=O)OC[C]=O + [H] | 89.6 |
| C-C | [CH3] + C[CH]CC(=O)OCC=O | 89.0 |
| C-H | CC(C)CC(=O)O[CH]C=O + [H] | 88.9 |
| C-C | C[CH]C + [CH2]C(=O)OCC=O | 85.1 |
| C-C | [CH2]OC(=O)CC(C)C + [CH]=O | 81.1 |
| C-O | CC(C)CC([O])=O + [CH2]C=O | 80.1 |